**Reaction thermochemistry (calculated, isolated molecules, 298.15 K, machine-learned potential, ±0.02 eV)**

reaction: type, heat of reaction (eV)
NC1CC(O)OCS1 = NC1CC(=O)OCS1 + [H][H]: loss of hydrogen from the alcohol, 0.439
NC1CC(O)OCS1 + OO = NC1CC(O)OCS1=O + O: oxidation of the sulfur atom with hydrogen peroxide, -2.190
NC1CC(O)OCS1 = NC1C=COCS1 + O: loss of water, 0.625
NC1CC(O)OCS1 + ClCl = NC1(Cl)CC(O)OCS1 + Cl: chlorination of a saturated carbon, -1.369
NC1CC(O)OCS1 + ClCl = NC1SCOC(O)C1Cl + Cl: chlorination of a saturated carbon, -1.198
NC1CC1CCO + ClCl = NC1(Cl)CC1CCO + Cl: chlorination of a saturated carbon, -1.456
NC1CC1CCO + C = CCC1CC1N + CO: exchange of groups with methane, 0.281
NC1CC1CCO = NC1CC1CC=O + [H][H]: loss of hydrogen from the alcohol, 0.719
NC1CC1CCO + [H][H] = NCCCCCO: opening of the three-membered ring with hydrogen, -1.463
NC1CC1CCO + [H][H] = CC(CN)CCO: opening of the three-membered ring with hydrogen, -1.595
NC1CC1CCO + ClCl = NC1CC1CC(O)Cl + Cl: chlorination of a saturated carbon, -1.533
NC1CC1CCO = C=CC1CC1N + O: loss of water, 0.372
NC1CC1CCO + C = CC1CC1N + CCO: exchange of groups with methane, 0.161